Conformers (calculated, isolated molecules, atoms numbered as in the SMILES, hydrogens last, ±0.1 kcal/mol)

**CC(C)[C@]1(N(C)C)C[C@@H](S(=O)(=O)CN)CO1**

| conformer | shape | ΔE (kcal/mol) |
| --- | --- | --- |
| 1 | C1-C2-C4-N5 -180°; C2-C4-N5-C6 172°; C8-C9-S10-O11 49°; C9-S10-C13-N14 -61°; S10-C13-N14-H35 -67° | 0.00 |
| 2 | C1-C2-C4-N5 -51°; C2-C4-N5-C6 -52°; C8-C9-S10-O11 -72°; C9-S10-C13-N14 63°; S10-C13-N14-H35 -67°; hydrogen bond N14-H···N5 2.11 Å | 1.20 |
| 3 | C1-C2-C4-N5 -176°; C2-C4-N5-C6 168°; C8-C9-S10-O11 63°; C9-S10-C13-N14 67°; S10-C13-N14-H35 51° | 1.66 |
| 4 | C1-C2-C4-N5 -153°; C2-C4-N5-C6 -60°; C8-C9-S10-O11 -59°; C9-S10-C13-N14 176°; S10-C13-N14-H35 -59° | 1.82 |
| 5 | C1-C2-C4-N5 -53°; C2-C4-N5-C6 -66°; C8-C9-S10-O11 -62°; C9-S10-C13-N14 -66°; S10-C13-N14-H35 -67° | 2.07 |

**Nc1cccc(C(=O)OCCO)c1**

| conformer | shape | ΔE (kcal/mol) |
| --- | --- | --- |
| 1 | H14-N1-C2-C3 -159°; C5-C6-C7-O8 180°; C6-C7-O9-C10 -176°; C7-O9-C10-C11 -74°; O9-C10-C11-O12 93°; hydrogen bond O12-H···O8 1.91 Å | 0.00 |
| 2 | H14-N1-C2-C3 -27°; C5-C6-C7-O8 -2°; C6-C7-O9-C10 175°; C7-O9-C10-C11 74°; O9-C10-C11-O12 -93°; hydrogen bond O12-H···O8 1.91 Å | 0.24 |
| 3 | H14-N1-C2-C3 158°; C5-C6-C7-O8 -175°; C6-C7-O9-C10 180°; C7-O9-C10-C11 -178°; O9-C10-C11-O12 63° | 0.42 |
| 4 | H14-N1-C2-C3 -158°; C5-C6-C7-O8 -177°; C6-C7-O9-C10 -180°; C7-O9-C10-C11 -85°; O9-C10-C11-O12 -61° | 0.62 |
| 5 | H14-N1-C2-C3 158°; C5-C6-C7-O8 4°; C6-C7-O9-C10 180°; C7-O9-C10-C11 -176°; O9-C10-C11-O12 64° | 0.76 |

**COC(=O)[C@H]1C[C@H]1/C=C/CF**

| conformer | shape | ΔE (kcal/mol) |
| --- | --- | --- |
| 1 | C1-O2-C3-O4 0°; O2-C3-C5-C6 162°; C6-C7-C8-C9 -148°; C8-C9-C10-F11 120° | 0.00 |
| 2 | C1-O2-C3-O4 0°; O2-C3-C5-C6 160°; C6-C7-C8-C9 -148°; C8-C9-C10-F11 -119° | 0.02 |
| 3 | C1-O2-C3-O4 0°; O2-C3-C5-C6 162°; C6-C7-C8-C9 -150°; C8-C9-C10-F11 -120° | 0.03 |
| 4 | C1-O2-C3-O4 0°; O2-C3-C5-C6 171°; C6-C7-C8-C9 -11°; C8-C9-C10-F11 122° | 1.92 |

**O=CCOC(=O)NCCc1ccccc1**

| conformer | shape | ΔE (kcal/mol) |
| --- | --- | --- |
| 1 | O1-C2-C3-O4 -1°; C2-C3-O4-C5 -74°; C3-O4-C5-O6 -9°; O4-C5-N7-C8 171°; C5-N7-C8-C9 -80° | 0.00 |
| 2 | O1-C2-C3-O4 -175°; C2-C3-O4-C5 -70°; C3-O4-C5-O6 -2°; O4-C5-N7-C8 -15°; C5-N7-C8-C9 -94° | 0.32 |
| 3 | O1-C2-C3-O4 177°; C2-C3-O4-C5 -68°; C3-O4-C5-O6 1°; O4-C5-N7-C8 175°; C5-N7-C8-C9 -80° | 0.36 |
| 4 | O1-C2-C3-O4 -166°; C2-C3-O4-C5 -162°; C3-O4-C5-O6 2°; O4-C5-N7-C8 -168°; C5-N7-C8-C9 75° | 0.75 |
| 5 | O1-C2-C3-O4 -1°; C2-C3-O4-C5 -78°; C3-O4-C5-O6 -10°; O4-C5-N7-C8 -18°; C5-N7-C8-C9 -73° | 1.25 |

**CN(c1cnccc1O)c1cccc(Cc2ncn[nH]2)c1N**

| conformer | shape | ΔE (kcal/mol) |
| --- | --- | --- |
| 1 | C1-N2-C3-C4 18°; C7-C8-O9-H29 -178°; C1-N2-C10-C11 -99°; C13-C14-C15-C16 -106°; C14-C15-C16-N17 -81°; hydrogen bond N22-H···N17 2.08 Å | 0.00 |
| 2 | C1-N2-C3-C4 14°; C7-C8-O9-H29 -162°; C1-N2-C10-C11 -71°; C13-C14-C15-C16 -105°; C14-C15-C16-N17 179° | 0.89 |
| 3 | C1-N2-C3-C4 -96°; C7-C8-O9-H29 -174°; C1-N2-C10-C11 17°; C13-C14-C15-C16 -104°; C14-C15-C16-N17 -82°; hydrogen bond N22-H···N17 2.09 Å | 0.99 |
| 4 | C1-N2-C3-C4 -13°; C7-C8-O9-H29 -176°; C1-N2-C10-C11 101°; C13-C14-C15-C16 -120°; C14-C15-C16-N17 -124° | 1.91 |
| 5 | C1-N2-C3-C4 -71°; C7-C8-O9-H29 177°; C1-N2-C10-C11 -19°; C13-C14-C15-C16 -115°; C14-C15-C16-N17 -164° | 2.42 |